## Geometry, calculated (isolated molecules, Å, at the energy minimum)

### C[S@](=O)[C@H](O)[C@@H](O)CC1CCC1, C8H16O3S

28
C[S@](=O)[C@H](O)[C@@H](O)CC1CCC1 C8H16O3S
C 1.28 -2.70 2.59
S -0.20 -3.16 1.69
O 0.25 -3.62 0.34
C -0.88 -1.46 1.45
O -2.23 -1.57 1.13
C -0.11 -0.74 0.33
O -0.52 -1.31 -0.91
C -0.42 0.74 0.31
C 0.34 1.50 -0.76
C -0.06 1.38 -2.24
C 0.25 2.88 -2.41
C 0.10 3.02 -0.88
H 1.83 -3.62 2.76
H 0.99 -2.26 3.54
H 1.88 -2.01 2.00
H -0.78 -0.95 2.41
H -2.26 -1.65 0.16
H 0.96 -0.89 0.46
H -0.20 -2.22 -0.89
H -0.18 1.15 1.29
H -1.50 0.88 0.16
H 1.41 1.31 -0.65
H 0.47 0.66 -2.86
H -1.13 1.18 -2.32
H -0.41 3.47 -3.04
H 1.28 3.04 -2.72
H 0.77 3.70 -0.35
H -0.93 3.26 -0.61

Rotational constants (GHz): 1.842, 0.365, 0.363

### C[S@](=O)[C@@H](O)[C@H](O)CC1CCC1, C8H16O3S

28
C[S@](=O)[C@@H](O)[C@H](O)CC1CCC1 C8H16O3S
C 3.60 -0.57 2.61
S 2.31 0.56 2.10
O 1.36 0.68 3.25
C 1.48 -0.55 0.89
O 1.35 -1.85 1.35
C 0.11 0.08 0.61
O -0.74 -0.22 1.71
C -0.53 -0.49 -0.64
C -1.85 0.18 -0.97
C -2.44 -0.29 -2.32
C -1.82 0.95 -2.99
C -1.68 1.59 -1.59
H 4.26 -0.75 1.76
H 3.14 -1.49 2.95
H 4.14 -0.07 3.41
H 2.12 -0.54 -0.00
H 0.52 -1.86 1.84
H 0.23 1.16 0.51
H -0.33 0.19 2.49
H -0.68 -1.56 -0.49
H 0.16 -0.37 -1.47
H -2.52 0.12 -0.11
H -2.13 -1.27 -2.68
H -3.53 -0.24 -2.33
H -0.84 0.73 -3.43
H -2.42 1.48 -3.73
H -2.53 2.24 -1.36
H -0.76 2.13 -1.37

Rotational constants (GHz): 1.973, 0.361, 0.354

### C[S@](=O)[C@@H](O)[C@H](O)CCC#N, C6H11NO3S

22
C[S@](=O)[C@@H](O)[C@H](O)CCC#N C6H11NO3S
C 2.39 1.51 0.08
S 1.68 0.10 -0.76
O 1.89 0.32 -2.23
C -0.08 0.62 -0.57
O -0.31 1.59 -1.55
C -1.00 -0.57 -0.81
O -2.34 -0.11 -0.81
C -0.93 -1.69 0.22
C -1.27 -1.27 1.65
C -0.16 -0.56 2.30
N 0.74 0.00 2.76
H 1.97 2.42 -0.33
H 2.18 1.41 1.15
H 3.46 1.47 -0.09
H -0.22 1.06 0.41
H 0.32 1.38 -2.27
H -0.75 -1.00 -1.79
H -2.35 0.68 -1.37
H 0.06 -2.15 0.19
H -1.65 -2.45 -0.08
H -2.14 -0.62 1.65
H -1.50 -2.14 2.26

Rotational constants (GHz): 1.206, 0.838, 0.607

### C[S@](=O)[C@@H](O)[C@@H](O)CCC#N, C6H11NO3S

22
C[S@](=O)[C@@H](O)[C@@H](O)CCC#N C6H11NO3S
C -1.53 -0.78 -2.95
S -1.06 -0.95 -1.24
O -2.21 -0.44 -0.42
C 0.18 0.42 -1.20
O -0.25 1.55 -1.88
C 0.45 0.76 0.27
O -0.66 1.47 0.79
C 0.84 -0.43 1.13
C 1.24 0.04 2.53
C 1.64 -1.08 3.38
N 1.96 -1.98 4.03
H -1.83 0.25 -3.14
H -2.36 -1.47 -3.11
H -0.69 -1.06 -3.57
H 1.07 0.03 -1.69
H -0.77 2.06 -1.23
H 1.28 1.48 0.27
H -1.43 0.89 0.66
H 0.00 -1.12 1.21
H 1.67 -0.96 0.67
H 0.40 0.56 3.00
H 2.07 0.74 2.48

Rotational constants (GHz): 1.853, 0.483, 0.439

### C[S@](=O)[C@@H](O)[C@H](O)CCCO, C6H14O4S

25
C[S@](=O)[C@@H](O)[C@H](O)CCCO C6H14O4S
C 2.16 1.79 -2.54
S 1.05 0.41 -2.21
O -0.03 0.49 -3.24
C 0.21 1.18 -0.75
O -0.69 2.10 -1.27
C -0.50 0.09 0.05
O -1.42 0.74 0.92
C 0.48 -0.72 0.88
C -0.06 -2.04 1.46
C -1.13 -1.91 2.53
O -2.41 -1.58 2.04
H 1.57 2.70 -2.58
H 2.62 1.59 -3.50
H 2.91 1.83 -1.76
H 0.95 1.69 -0.13
H -0.94 1.76 -2.15
H -1.04 -0.56 -0.64
H -1.85 1.43 0.40
H 0.85 -0.08 1.69
H 1.33 -0.96 0.24
H -0.46 -2.66 0.65
H 0.79 -2.57 1.89
H -1.24 -2.87 3.03
H -0.80 -1.18 3.29
H -2.35 -0.68 1.70

Rotational constants (GHz): 1.943, 0.467, 0.430

### C[S@](=O)[C@H](O)[C@@H](O)COc1ccccc1, C10H14O4S

29
C[S@](=O)[C@H](O)[C@@H](O)COc1ccccc1 C10H14O4S
C -1.39 -2.33 0.68
S -2.19 -1.39 1.99
O -3.35 -0.69 1.36
C -0.88 -0.11 2.17
O -1.01 0.51 3.41
C -1.03 0.91 1.03
O -2.12 1.76 1.32
C 0.21 1.79 0.92
O 1.35 1.01 0.60
C 1.48 0.54 -0.68
C 2.56 -0.33 -0.88
C 2.79 -0.86 -2.13
C 1.96 -0.54 -3.21
C 0.90 0.33 -3.00
C 0.65 0.88 -1.74
H -1.13 -1.69 -0.16
H -0.51 -2.82 1.09
H -2.11 -3.08 0.37
H 0.09 -0.62 2.13
H -1.64 1.23 3.28
H -1.19 0.38 0.09
H -2.91 1.19 1.24
H 0.03 2.58 0.19
H 0.42 2.25 1.88
H 3.19 -0.56 -0.04
H 3.63 -1.53 -2.28
H 2.14 -0.96 -4.18
H 0.24 0.59 -3.82
H -0.18 1.55 -1.61

Rotational constants (GHz): 0.925, 0.319, 0.291